**Computed bonds broken and formed (gas phase, 298.15 K, bond dissociation enthalpies in kJ/mol, from a machine-learned potential, ±1.8 kJ/mol)**

C#CCO + N -> C#CCN + O: ΔH -19 kJ/mol
  broken: C-O in C#CCO 337, N-H in N 449
  formed: C-N in C#CCN 309, O-H in O 496

C#CCOC + OO -> C#CCOCO + O: ΔH -292 kJ/mol
  broken: C-H in C#CCOC 406, O-O in OO 210
  formed: C-O in C#CCOCO 412, H-O in O 496